**Conformers, calculated (gas phase, atoms numbered as in the SMILES, hydrogens last, ±0.4 kJ/mol)**

Clc1ccc([C@@H]2CC[C@@H](c3cccs3)CC2)cc1

conformer: shape, energy above the lowest (kJ/mol)
1: C4-C5-C6-C7 -118°; C8-C9-C10-C11 -119°; C5 on C6 equatorial; C10 on C9 equatorial, 0.0
2: C4-C5-C6-C7 -114°; C8-C9-C10-C11 -116°, 30.2

(4-chlorophenyl)cyclohexane, Clc1ccc(C2CCCCC2)cc1

1: C4-C5-C6-C7 -118°; C5 on C6 equatorial, 0.0
2: C4-C5-C6-C7 -110°, 25.8
3: C4-C5-C6-C7 -110°, 28.9

FC(F)(F)[C@@H]1CC[C@H](C(F)(F)F)CC1

1: F1-C2-C5-C6 64°; C7-C8-C9-F10 58°; C2 on C5 axial; C9 on C8 equatorial, 0.0
2: F1-C2-C5-C6 66°; C7-C8-C9-F10 -58°, 13.6
3: F1-C2-C5-C6 66°; C7-C8-C9-F10 63°, 14.7

FC(F)(F)[C@@H]1CC[C@@H](C(F)(F)F)CC1

1: F1-C2-C5-C6 -58°; C7-C8-C9-F10 62°; C2 on C5 equatorial; C9 on C8 equatorial, 0.0
2: F1-C2-C5-C6 178°; C7-C8-C9-F10 58°, 22.0
3: F1-C2-C5-C6 -61°; C7-C8-C9-F10 179°, 27.9

FC(F)(F)[C@@H]1CC[C@@H](Cl)CC1

1: F1-C2-C5-C6 62°; C2 on C5 equatorial; Cl9 on C8 equatorial, 0.0
2: F1-C2-C5-C6 63°; C2 on C5 axial; Cl9 on C8 axial, 6.9
3: F1-C2-C5-C6 58°, 24.4

FC(F)(F)[C@@H]1CC[C@@H](S)CC1

1: F1-C2-C5-C6 -58°; C7-C8-S9-H18 64°; C2 on C5 equatorial; S9 on C8 equatorial, 0.0
2: F1-C2-C5-C6 -178°; C7-C8-S9-H18 -60°; C2 on C5 equatorial; S9 on C8 equatorial, 0.9
3: F1-C2-C5-C6 -62°; C7-C8-S9-H18 -64°, 23.3
4: F1-C2-C5-C6 66°; C7-C8-S9-H18 61°, 26.0
5: F1-C2-C5-C6 60°; C7-C8-S9-H18 -66°, 31.1